Reaction enthalpies from bond strengths (computed, gas phase, 298.15 K, bond dissociation enthalpies in kJ/mol, from a machine-learned potential, ±3 kJ/mol)

CC(=O)NN1CCC(C(C)C)CC1=O + bromine, BrBr → CC(=O)NN1CCC(C(C)Br)CC1=O + bromomethane, CBr
Broken: C-C in CC(=O)NN1CCC(C(C)C)CC1=O 366.0, Br-Br in bromine, BrBr 192.5
Formed: C-Br in CC(=O)NN1CCC(C(C)Br)CC1=O 298.5, C-Br in bromomethane, CBr 293.5
ΔH = 558.5 - 592.0 = -33.5 kJ/mol

CC(=O)NN1CCC(C)CC1=O + hydrogen peroxide, OO → CC(=O)NN1CCC(CO)CC1=O + water, O
Broken: C-H in CC(=O)NN1CCC(C)CC1=O 427.3, O-O in hydrogen peroxide, OO 209.5
Formed: C-O in CC(=O)NN1CCC(CO)CC1=O 398.0, H-O in water, O 496.4
ΔH = 636.8 - 894.4 = -257.6 kJ/mol